## Reaction enthalpies from bond strengths (calculated, gas phase, 298.15 K, bond dissociation enthalpies in kJ/mol, from a machine-learned potential, ±2 kJ/mol)

CSC1CC(C(C)C)CO1 + N -> CSC1CC(N)CO1 + CCC: ΔH 41.6 kJ/mol
  broken: C-C in CSC1CC(C(C)C)CO1 360.8, N-H in N 448.6
  formed: C-N in CSC1CC(N)CO1 356.0, C-H in CCC 411.8

CSC1CC(C(F)(F)F)CO1 + OO -> OC(F)(F)F + CSC1CC(O)CO1: ΔH -254.5 kJ/mol
  broken: C-C in CSC1CC(C(F)(F)F)CO1 412.9, O-O in OO 209.5
  formed: C-O in OC(F)(F)F 479.6, C-O in CSC1CC(O)CO1 397.3